Conformers of c1cc2c(o1)CCNCC2 (computed, gas phase, atoms numbered as in the SMILES, hydrogens last, ±0.4 kJ/mol)

conformer: shape; relative energy (kJ/mol)
- 1: differs in other angles; 0.00
- 2: differs in other angles; 3.80
- 3: differs in other angles; 12.63